Geometry (calculated, isolated molecules, Å, at the energy minimum)

CC[C@@H]1CCC[C@]2(F)CCC[C@]12C(C)(C)C, C15H27F

43
C15H27F
C 1.8400 0.1013 -1.8745
H -0.7354 2.5403 0.1215
C -1.0834 1.5355 0.3472
H -2.9383 -1.6539 -1.6187
C -1.9037 -1.2897 0.2476
H 0.4456 1.7822 -3.2210
H -0.8014 -0.5492 2.5162
C -1.3806 1.4378 1.8572
H -2.4018 1.1182 2.0588
C -2.6936 -2.1874 -0.6995
H -2.5107 -0.4158 0.4699
H -0.7126 -0.8612 -1.4334
C 0.8672 1.0933 -1.2236
C 1.0611 -2.0692 1.2821
H -0.7140 2.3753 -2.0424
C -0.1208 1.5094 -2.3297
H 2.5861 -0.5882 0.9099
H -1.2505 2.4119 2.3246
H -0.8038 0.7079 -2.6101
C -0.5372 -0.8991 -0.3563
C 0.0448 0.5228 0.0104
H -3.6271 -2.5157 -0.2438
H -0.0885 -3.0008 -0.2776
H 2.5854 2.1012 -0.3169
H 2.3951 0.6297 -2.6509
F 1.4868 1.5982 1.6355
H 2.1088 -0.6964 2.5956
H 1.3262 -0.7287 -2.3565
H 2.5675 -0.2964 -1.1696
C 1.7314 -0.7340 1.5719
H 0.0463 0.7244 3.3806
H 1.2538 -2.0446 -0.8357
H 1.1426 3.1012 -0.3568
H 1.7917 -2.8755 1.3563
C 0.4452 -2.0629 -0.1104
H -1.9664 1.3694 -0.2678
H -2.1296 -3.0785 -0.9752
H -1.7606 -1.8148 1.1940
C 0.7634 0.4132 1.3863
H 2.0292 2.7825 -1.8449
C -0.3615 0.4386 2.4120
C 1.7016 2.3435 -0.9006
H 0.3017 -2.2757 2.0385

Rotational constants (GHz): 0.632, 0.528, 0.472

CC[C@@H]1CCC[C@@H]2CCC[C@H]21, C11H20

31
C11H20
H 2.1853 1.0778 -2.0905
C -0.7386 -0.4388 0.5242
H -2.1232 2.5933 -0.5057
H 1.1885 1.4734 0.7473
C -2.4218 -2.1480 1.4189
H -2.0773 0.1832 -1.0297
C -0.0406 2.1229 -0.8713
C 1.0095 1.1916 -0.2996
H 3.3742 -0.8035 -1.3639
C -1.3372 1.9687 -0.0779
C -1.2079 -1.8915 0.5352
H 1.7683 -2.0691 -0.1604
H -0.2159 1.8610 -1.9202
H -2.2407 -1.7964 2.4356
H 1.8699 -0.9836 1.2180
H 3.0047 1.9480 -0.8012
C -1.8072 0.5152 -0.0206
H -0.5109 -0.1459 1.5589
H 0.2987 3.1606 -0.8518
H -2.7135 0.4532 0.5829
C 1.7837 -1.0196 0.1288
H -1.1707 2.3276 0.9422
H 3.7591 -0.0831 0.1822
C 2.9517 -0.2446 -0.5304
C 2.3541 1.0996 -1.0112
H 0.2973 -0.5241 -1.3385
C 0.5301 -0.2576 -0.2966
H -0.3827 -2.5220 0.8733
H -1.4281 -2.1965 -0.4928
H -2.6496 -3.2119 1.4700
H -3.3091 -1.6401 1.0446

Rotational constants (GHz): 1.580, 0.870, 0.595

CC[C@@H]1CCC[C@H]2CCC[C@@H]21, C11H20

31
C11H20
H 0.9019 1.0457 0.8855
H -1.3402 -0.0204 -2.1768
H 2.8282 -2.7249 -1.2072
H -0.5280 0.4966 3.6677
H 0.2229 -1.1067 2.1373
C -0.8760 1.7211 1.8764
C -0.2778 -0.1517 -1.9494
H 0.2340 2.9755 -0.5177
H 0.1565 -0.6757 -2.8013
H -1.4665 -1.5803 2.0248
H 1.9114 -0.6042 -0.1836
H -1.3119 2.2028 -0.8453
C 0.3578 1.2312 -1.8009
C -0.1578 1.1857 0.6394
H 0.2370 1.7899 -2.7304
H 1.2133 -3.1071 -1.7993
H -2.1733 0.4361 3.0779
H 1.2646 -2.0634 0.5222
C 1.8780 -2.2901 -1.5146
H 2.0647 -1.6893 -2.4035
C -0.7761 -0.7484 1.8858
H -0.7610 -1.9101 -0.8262
H 1.4343 1.1283 -1.6383
C -0.1630 -1.0039 -0.6756
C -0.7874 -0.1962 0.4636
H -1.8242 2.1686 1.5701
C -1.1318 0.4748 2.7620
C 1.2691 -1.4629 -0.3887
C -0.2552 2.0061 -0.6338
H -1.8370 -0.0202 0.1872
H -0.3068 2.4932 2.3926

Rotational constants (GHz): 1.642, 0.887, 0.660

CC[C@@H]1CCC[C@H]2CCC[C@H]21, C11H20

31
C11H20
H 1.8012 2.1957 -1.8614
C 0.6742 0.3834 0.7121
H 0.0688 -0.9649 -2.2981
H 2.5126 -0.5732 -2.1132
C 0.2380 2.5314 -0.3430
C 0.3796 1.8518 1.0324
H -2.7448 -2.2504 0.8498
C -2.8225 -1.2529 1.2790
C -0.2011 -1.7402 -0.3149
C -1.4548 -0.6564 1.5878
H 0.6119 3.5537 -0.3210
H 0.8925 -2.4851 -2.0220
H -1.1727 0.1624 -0.3690
C 0.6478 -1.5270 -1.5608
H 0.3642 1.2217 -2.0816
H -3.3637 -0.6263 0.5686
H 0.3614 -2.3441 0.4069
H -1.5985 0.2871 2.1166
H -0.8102 2.5863 -0.6353
H -0.4979 1.9967 1.6606
H 1.2322 2.2738 1.5678
H 1.1632 -0.1205 1.5528
H -1.0975 -2.3068 -0.5691
H -0.9102 -1.3122 2.2741
H -3.4270 -1.3308 2.1818
H 2.5432 -1.4208 -0.5778
H 2.5902 0.9002 -0.0647
C 1.9277 -0.7775 -1.2133
C 1.6466 0.5228 -0.4711
C -0.5846 -0.4196 0.3531
C 1.0300 1.6417 -1.3273

Rotational constants (GHz): 1.455, 0.977, 0.687

CC[C@@H]1CCC[C@@H]2CCC[C@@]21C(=O)c1cnc2c(c1)CCN2, C19H26N2O

48
C19H26N2O
C -0.4664 -2.8060 2.2985
C -4.7128 1.5077 -1.6488
C 2.1362 0.6715 -0.4583
H -0.9633 -3.1424 1.3872
C 3.3070 -1.4711 0.1459
H -5.6228 -0.3910 -2.1978
H 4.1439 1.1758 0.1990
N -1.6840 -0.2876 -2.5794
H 1.2842 1.2552 2.7844
H -4.7365 2.5109 -2.0783
H 0.3774 -3.4694 2.4829
H -1.1664 -2.9252 3.1243
C 1.1929 0.3928 0.7710
C -1.0897 0.8203 -0.5022
H 0.3438 -1.4555 0.0818
H 0.1648 -0.4297 -1.7251
H 1.9128 -2.9825 0.8090
C -2.8812 0.2547 -2.4456
H 3.4595 2.5890 2.0217
C 2.6666 2.2099 1.3780
C 0.8892 -1.1114 0.9635
H -3.8765 -0.7400 -3.9208
H -2.6150 2.0195 0.4334
C 2.1708 -1.9536 1.0620
N -3.9060 0.0851 -3.3455
H 2.5137 -1.9745 2.0993
C -3.2897 1.0931 -1.3900
H 0.4959 -1.0432 3.0766
H -5.3423 1.5019 -0.7624
C -5.1624 0.4683 -2.6944
H 2.0664 -1.1899 -1.5824
C -2.3837 1.3836 -0.4098
C -0.0233 -1.3543 2.1666
C -0.1293 1.1558 0.5959
C 2.7814 -0.6082 -0.9939
C -0.8116 0.0115 -1.5990
H 3.3648 2.4726 -0.6878
C 3.1904 1.6846 0.0435
H 4.0279 -0.8906 0.7242
H 2.6851 0.2775 2.3259
H 3.8549 -2.3258 -0.2510
O -0.4429 2.0399 1.3743
C 1.9499 1.0003 1.9644
H 1.9473 3.0137 1.2219
H -5.8660 0.8752 -3.4155
H 3.5919 -0.3378 -1.6738
H 1.5629 1.1392 -1.2595
H -0.9097 -0.7200 2.0860

Rotational constants (GHz): 0.514, 0.175, 0.169

CC[C@@H]1CCC[C@@H]2CCC[C@]21C(=O)c1cnc2c(c1)CCN2, C19H26N2O

48
C19H26N2O
N -0.6420 -4.6751 -2.3721
H 2.3675 -0.2488 1.6829
H 0.5825 4.1385 1.9932
C 1.6628 -4.1709 -2.3819
C 0.4366 -0.8607 2.5255
H 2.6010 2.8350 2.2691
H -1.3990 2.5160 1.6114
H -2.0045 -0.8867 -0.5496
C -0.0972 3.3344 0.1243
H -1.5335 -4.8961 -2.7834
H 1.6299 4.5174 0.6389
H -1.7353 1.5290 -1.2483
C -2.1303 1.8564 -0.2814
C 0.8530 -3.0402 -1.8076
H -1.3014 0.4431 2.6944
C 1.9140 2.5383 1.4726
H 0.3237 3.0471 -0.8407
H -2.6821 1.0111 0.1371
C -0.9692 2.1893 0.6543
H -0.7271 4.2083 -0.0473
H 0.2310 -1.1492 3.5548
H 0.6218 -1.7776 1.9663
C -3.1047 3.0083 -0.4935
N -1.5158 -2.6771 -1.4158
C 0.5841 -4.9997 -3.1078
H -3.4805 3.3768 0.4622
H 2.1883 -1.4474 -1.2494
H -1.4628 -0.7577 1.4281
H -3.9595 2.6864 -1.0867
H 0.4730 1.8213 2.8293
H 2.1131 -4.7556 -1.5776
C 1.6474 0.1015 2.4261
H 0.5083 -4.6851 -4.1530
H -2.6389 3.8429 -1.0139
H 2.4553 -3.8478 -3.0526
H 0.7833 -6.0674 -3.0766
C -1.1723 -1.4944 -0.8719
C -0.5041 -3.4131 -1.8388
C 1.1728 -1.8192 -1.2814
C 1.0259 1.4165 1.9698
C -0.7569 -0.0925 1.9136
H 2.5098 2.2114 0.6234
C 1.0288 3.7230 1.0836
C 0.1289 -1.0191 -0.7671
C 0.5100 0.3379 -0.2624
O 1.3854 0.9253 -0.8759
C -0.1021 0.9618 1.0059
H 2.1810 0.2044 3.3699

Rotational constants (GHz): 0.545, 0.177, 0.159